Enthalpies of homolysis of FN1CCOC(Br)C1, computed (isolated molecules, 298.15 K, some bonds left out, from a machine-learned potential, ±1.9 kJ/mol):

bond	radicals formed	enthalpy of homolysis (kJ/mol)
C-Br	FN1C[CH]OCC1 + bromine atom ([Br])	280
F-N	fluorine atom ([F]) + BrC1C[N]CCO1	287
C-H	FN1[CH]COC(Br)C1 + hydrogen atom ([H])	398
C-H	FN1CCO[C](Br)C1 + hydrogen atom ([H])	401
C-H	FN1C[CH]OC(Br)C1 + hydrogen atom ([H])	408